**Bond lengths and angles, computed (gas phase, atoms numbered as in the SMILES, hydrogens last)**

**C=C[C@@H](S/C=C/N)c1ccc(OC)cc1**

bond: length (Å)
C1=C2: 1.333
C2-C3: 1.494
C3-S4: 1.841
S4-C5: 1.749
C5=C6: 1.341
C6-N7: 1.386
C3-C8: 1.505
C8:C9: 1.387
C9:C10: 1.395
C10:C11: 1.390
C11-O12: 1.360
O12-C13: 1.413
C11:C14: 1.397
C14:C15: 1.382
C15:C8: 1.400
C1-H16: 1.080
C1-H17: 1.082
C2-H18: 1.084
C3-H19: 1.090
C5-H20: 1.084
C6-H21: 1.082
N7-H22: 1.006
N7-H23: 1.005
C9-H24: 1.082
C10-H25: 1.079
C13-H26: 1.091
C13-H27: 1.085
C13-H28: 1.091
C14-H29: 1.081
C15-H30: 1.082

angle: value (degrees)
C1-C2-C3: 123.6
C2-C3-S4: 110.0
C2-C3-C8: 113.2
S4-C3-C8: 107.3
C3-S4-C5: 101.1
S4-C5-C6: 120.4
C5-C6-N7: 125.3
C3-C8-C9: 120.5
C3-C8-C15: 121.2
C9-C8-C15: 118.2
C8-C9-C10: 121.6
C9-C10-C11: 119.4
C10-C11-O12: 124.5
C10-C11-C14: 119.7

**C=C[C@@H](S/C=C\N)c1ccc(OC)cc1**

bond: length (Å)
C1=C2: 1.332
C2-C3: 1.493
C3-S4: 1.849
S4-C5: 1.755
C5=C6: 1.344
C6-N7: 1.379
C3-C8: 1.504
C8:C9: 1.391
C9:C10: 1.394
C10:C11: 1.392
C11-O12: 1.360
O12-C13: 1.414
C11:C14: 1.395
C14:C15: 1.384
C15:C8: 1.396
C1-H16: 1.080
C1-H17: 1.082
C2-H18: 1.084
C3-H19: 1.091
C5-H20: 1.079
C6-H21: 1.082
N7-H22: 1.004
N7-H23: 1.011
C9-H24: 1.082
C10-H25: 1.079
C13-H26: 1.085
C13-H27: 1.091
C13-H28: 1.091
C14-H29: 1.081
C15-H30: 1.083

angle: value (degrees)
C1-C2-C3: 123.3
C2-C3-S4: 109.9
C2-C3-C8: 113.7
S4-C3-C8: 107.4
C3-S4-C5: 100.5
S4-C5-C6: 120.9
C5-C6-N7: 125.0
C3-C8-C9: 121.5
C3-C8-C15: 120.3
C9-C8-C15: 118.2
C8-C9-C10: 121.4
C9-C10-C11: 119.5
C10-C11-O12: 124.5
C10-C11-C14: 119.7

**CC(C)[C@@H](NO)[C@@H]1CC[C@@](OC(F)(F)F)(S(N)(=O)=O)S1**

bond: length (Å)
C1-C2: 1.527
C2-C3: 1.525
C2-C4: 1.544
C4-N5: 1.464
N5-O6: 1.441
C4-C7: 1.523
C7-C8: 1.520
C8-C9: 1.519
C9-C10: 1.532
C10-O11: 1.436
O11-C12: 1.345
C12-F13: 1.339
C12-F14: 1.319
C12-F15: 1.334
C10-S16: 1.836
S16-N17: 1.619
S16=O18: 1.424
S16=O19: 1.422
C10-S20: 1.814
S20-C7: 1.831
C1-H21: 1.090
C1-H22: 1.090
C1-H23: 1.087
C2-H24: 1.096
C3-H25: 1.092
C3-H26: 1.089
C3-H27: 1.091
C4-H28: 1.096
N5-H29: 1.015
O6-H30: 0.960
C7-H31: 1.090
C8-H32: 1.091
C8-H33: 1.088
C9-H34: 1.087
C9-H35: 1.089
N17-H36: 1.008
N17-H37: 1.009

angle: value (degrees)
C1-C2-C3: 110.5
C1-C2-C4: 115.5
C3-C2-C4: 110.5
C2-C4-N5: 116.7
C2-C4-C7: 114.0
N5-C4-C7: 108.1
C4-N5-O6: 109.0
C4-C7-C8: 114.4
C4-C7-S20: 110.0
C8-C7-S20: 104.0
C7-C8-C9: 105.7
C8-C9-C10: 106.9
C9-C10-O11: 104.7
C9-C10-S16: 107.6

**CC(C)[C@@H](NO)[C@@H]1CC[C@](OC(F)(F)F)(S(N)(=O)=O)S1**

bond: length (Å)
C1-C2: 1.524
C2-C3: 1.525
C2-C4: 1.534
C4-N5: 1.466
N5-O6: 1.442
C4-C7: 1.542
C7-C8: 1.525
C8-C9: 1.516
C9-C10: 1.528
C10-O11: 1.431
O11-C12: 1.353
C12-F13: 1.339
C12-F14: 1.324
C12-F15: 1.321
C10-S16: 1.827
S16-N17: 1.637
S16=O18: 1.424
S16=O19: 1.428
C10-S20: 1.812
S20-C7: 1.838
C1-H21: 1.090
C1-H22: 1.089
C1-H23: 1.092
C2-H24: 1.094
C3-H25: 1.087
C3-H26: 1.092
C3-H27: 1.090
C4-H28: 1.096
N5-H29: 1.014
O6-H30: 0.959
C7-H31: 1.091
C8-H32: 1.089
C8-H33: 1.091
C9-H34: 1.090
C9-H35: 1.089
N17-H36: 1.010
N17-H37: 1.009

angle: value (degrees)
C1-C2-C3: 109.6
C1-C2-C4: 113.5
C3-C2-C4: 110.4
C2-C4-N5: 108.5
C2-C4-C7: 114.3
N5-C4-C7: 112.1
C4-N5-O6: 108.4
C4-C7-C8: 113.8
C4-C7-S20: 111.2
C8-C7-S20: 104.1
C7-C8-C9: 106.9
C8-C9-C10: 108.2
C9-C10-O11: 105.2
C9-C10-S16: 110.7

**CS(=O)(=O)[C@@H](O)CC#N**

bond: length (Å)
C1-S2: 1.762
S2=O3: 1.433
S2=O4: 1.438
S2-C5: 1.808
C5-O6: 1.393
C5-C7: 1.519
C7-C8: 1.462
C8#N9: 1.155
C1-H10: 1.088
C1-H11: 1.086
C1-H12: 1.085
C5-H13: 1.096
O6-H14: 0.964
C7-H15: 1.089
C7-H16: 1.089

angle: value (degrees)
C1-S2-O3: 109.6
C1-S2-O4: 107.7
C1-S2-C5: 107.0
O3-S2-O4: 120.8
O3-S2-C5: 107.3
O4-S2-C5: 103.5
S2-C5-O6: 110.3
S2-C5-C7: 115.1
O6-C5-C7: 109.8
C5-C7-C8: 113.6
C7-C8-N9: 178.9

**CC(=O)CNc1c(NO)cccc1NO**

bond: length (Å)
C1-C2: 1.503
C2=O3: 1.213
C2-C4: 1.519
C4-N5: 1.449
N5-C6: 1.423
C6:C7: 1.401
C7-N8: 1.416
N8-O9: 1.422
C7:C10: 1.391
C10:C11: 1.389
C11:C12: 1.388
C12:C13: 1.390
C13-N14: 1.417
N14-O15: 1.425
C13:C6: 1.399
C1-H16: 1.089
C1-H17: 1.091
C1-H18: 1.085
C4-H19: 1.091
C4-H20: 1.095
N5-H21: 1.011
N8-H22: 1.017
O9-H23: 0.959
C10-H24: 1.077
C11-H25: 1.081
C12-H26: 1.078
N14-H27: 1.016
O15-H28: 0.959

angle: value (degrees)
C1-C2-O3: 122.1
C1-C2-C4: 115.9
O3-C2-C4: 122.0
C2-C4-N5: 116.2
C4-N5-C6: 115.8
N5-C6-C7: 122.2
N5-C6-C13: 118.4
C7-C6-C13: 119.3
C6-C7-N8: 116.7
C6-C7-C10: 120.1
N8-C7-C10: 123.0
C7-N8-O9: 111.6
C7-C10-C11: 119.5
C10-C11-C12: 121.3